**Enthalpies of isomers of C7H8N2O3, computed (gas phase, 298.15 K, machine-learned potential, ±0.2 kcal/mol)**

| isomer | enthalpy above the lowest of these (kcal/mol) |
| --- | --- |
| C=C[C@@H]1C(=O)NC(=O)[C@@H]1C(N)=O | 2.6 |
| C=C[C@@H]1C(=O)NC(=O)[C@H]1C(N)=O | 0.0 |